# Reaction energies, computed (isolated molecules, 298.15 K, ±3 kJ/mol)

reaction,heat of reaction (kJ/mol),ΔG (kJ/mol)
C=CCC(C(=O)O)c1ccncc1 + CO (methanol) ⇌ C=CCC(C(=O)OC)c1ccncc1 + O (water),-23,-16
C=CCC(C(=O)O)c1ccncc1 + BrBr (bromine) ⇌ O=C(O)C(CC(Br)CBr)c1ccncc1,-125,-74
C=CCC(C(=O)O)c1ccncc1 + O (water) ⇌ O=C(O)C(CCCO)c1ccncc1,-37,10
C=CCC(C(=O)O)c1ccncc1 + Br (hydrogen bromide) ⇌ CC(Br)CC(C(=O)O)c1ccncc1,-87,-39
C=CCC(C(=O)O)c1ccncc1 + CN (methylamine) ⇌ C=CCC(C(=O)NC)c1ccncc1 + O (water),-33,-31
C=CCC(C(=O)O)c1ccncc1 + O (water) ⇌ CC(O)CC(C(=O)O)c1ccncc1,-56,-8
C=CCC(C(=O)O)c1ccncc1 + ClCl (chlorine) ⇌ C=CCC(C(=O)O)c1ccnc(Cl)c1 + Cl (hydrogen chloride),-129,-126
C=CCC(C(=O)O)c1ccncc1 + O[N+](=O)[O-] (nitric acid) ⇌ C=CCC(C(=O)O)c1ccnc([N+](=O)[O-])c1 + O (water),-120,-113